**Computed geometry and vibrations (isolated molecules, Å, at the energy minimum)**

**C#Cc1ccc(C2CC2)cc1, C11H10**

Harmonic vibrations (cm^-1): 54, 93, 122, 190, 202, 330, 343, 410, 468, 473, 527, 556, 616, 648, 660, 670, 739, 786, 816, 829, 843, 849, 926, 927, 970, 984, 1038, 1052, 1066, 1076, 1129, 1133, 1198, 1206, 1207, 1228, 1249, 1307, 1337, 1409, 1448, 1477, 1516, 1552, 1605, 1661, 2164, 3145, 3148, 3172, 3176, 3178, 3202, 3204, 3232, 3245, 3464
Zero-point energy: 107.6 kcal/mol
Entropy at 298.15 K (vibrations below 60 cm^-1 counted as 60): 402.1 J/(mol K)
Rotational constants (GHz): 4.076, 0.559, 0.511

21
C#Cc1ccc(C2CC2)cc1
H -0.5280 -2.2400 3.2677
H 0.6905 0.9697 1.4926
H -1.1013 -0.1713 -2.9644
C -0.5269 -0.9197 -1.0360
C -0.7098 0.0735 -1.9874
C -0.0224 -0.6245 0.2311
C 1.3264 -1.6863 2.1790
C -0.3889 1.4002 -1.6914
H 1.9900 -0.8370 2.1136
H -0.8663 4.0547 -4.2228
C 0.1176 1.7044 -0.4237
H -0.3384 -0.4527 2.9729
C 0.2965 0.7054 0.5200
H 1.8060 -2.6256 2.4065
C -0.7299 3.2938 -3.4956
H 0.3687 2.7286 -0.1875
C -0.0608 -1.4573 2.6904
H -0.1317 -2.6892 0.8623
C -0.5735 2.4287 -2.6678
H -0.7794 -1.9433 -1.2797
C 0.1615 -1.7122 1.2201

**OCCCONc1nc(C(F)(F)F)no1, C6H8F3N3O3**

Harmonic vibrations (cm^-1): 26, 36, 53, 66, 105, 139, 142, 171, 208, 249, 281, 298, 320, 384, 409, 425, 447, 523, 553, 558, 607, 704, 745, 770, 788, 818, 861, 900, 933, 953, 975, 1002, 1017, 1065, 1108, 1132, 1162, 1210, 1213, 1232, 1243, 1266, 1309, 1318, 1379, 1391, 1408, 1434, 1463, 1478, 1492, 1498, 1526, 1596, 1650, 3022, 3048, 3056, 3072, 3100, 3118, 3494, 3859
Zero-point energy: 102.7 kcal/mol
Entropy at 298.15 K (vibrations below 60 cm^-1 counted as 60): 503.1 J/(mol K)
Rotational constants (GHz): 1.674, 0.233, 0.217

23
OCCCONc1nc(C(F)(F)F)no1
H -2.1161 2.1112 2.5914
H -2.8278 1.4625 0.3819
H -0.5120 3.7687 2.1569
H -0.6153 1.2108 2.4779
C -1.3300 1.7987 1.9018
O -0.6931 -1.7422 -1.2067
H -1.1819 3.4681 0.5420
O 0.6792 2.6226 0.9151
O -1.1337 0.6934 -0.2914
C 2.2154 -3.6053 -2.1047
F 3.0813 -2.9672 -2.8908
H -2.3251 -0.0058 1.2454
N 1.4915 -1.5598 -0.8573
C 0.3072 -1.0594 -0.6505
F 2.9005 -4.1308 -1.0902
C 1.1669 -2.6582 -1.5975
C -1.9815 0.9424 0.8289
N -0.0939 -2.8382 -1.8573
H 1.1255 3.3846 0.5430
C -0.6162 3.0245 1.3656
F 1.6751 -4.5969 -2.7998
H 0.7723 0.6701 0.2542
N 0.0117 0.0062 0.1421

**Cn1cncc1NCC(C)(C)C, C9H17N3**

Harmonic vibrations (cm^-1): 34, 49, 82, 96, 134, 188, 204, 224, 268, 278, 290, 295, 335, 357, 406, 437, 451, 475, 663, 677, 686, 751, 761, 804, 808, 829, 929, 931, 950, 953, 958, 964, 1045, 1072, 1079, 1110, 1134, 1156, 1207, 1249, 1254, 1269, 1300, 1303, 1325, 1378, 1390, 1399, 1402, 1428, 1432, 1452, 1471, 1486, 1491, 1495, 1497, 1504, 1512, 1517, 1528, 1530, 1557, 1615, 2979, 3022, 3024, 3029, 3048, 3063, 3096, 3099, 3101, 3105, 3107, 3120, 3124, 3157, 3247, 3250, 3563
Zero-point energy: 161.5 kcal/mol
Entropy at 298.15 K (vibrations below 60 cm^-1 counted as 60): 473.2 J/(mol K)
Rotational constants (GHz): 1.995, 0.492, 0.442

29
Cn1cncc1NCC(C)(C)C
N -0.8354 -0.5654 -0.0780
H -1.0222 -1.4896 -0.4387
H 0.6689 0.4960 0.8795
H 3.1414 -1.3249 0.4488
H -1.4609 1.9372 -0.6209
H 2.0557 0.6426 -2.5524
H 3.7089 -0.4818 -0.9946
H 0.4104 -1.8527 -2.0779
H -3.5733 1.9352 2.4522
H 0.3390 0.6834 -2.1292
C -3.1106 1.0321 2.0913
H 3.1056 0.4404 0.3835
C -1.7833 -0.2527 0.9070
C 2.9599 -0.4686 -0.2023
H -0.7288 2.5714 0.8612
H 0.8052 -1.2446 1.0936
C 1.3491 0.6784 -1.7223
H 1.5080 1.6156 -1.1856
C 1.3796 -1.8147 -1.5797
H 1.4689 -2.6838 -0.9246
H -2.3972 3.0015 0.4477
H 2.1458 -1.8966 -2.3513
C -2.5345 -0.9971 1.7789
H -2.5265 -2.0659 1.9076
N -3.3699 -0.1836 2.5097
C 0.5597 -0.4611 0.3648
C -1.6539 2.2100 0.4131
C 1.5543 -0.5160 -0.7953
N -2.1640 1.0554 1.1140

**Cc1cccc(N(C)CS(=O)(=O)c2cccc3nscc23)c1, C16H16N2O2S2**

Harmonic vibrations (cm^-1): 18, 35, 47, 50, 62, 74, 136, 150, 161, 188, 195, 216, 229, 247, 271, 282, 294, 307, 332, 369, 416, 439, 441, 449, 485, 508, 515, 525, 537, 545, 571, 581, 600, 621, 704, 704, 724, 740, 760, 783, 805, 820, 854, 858, 864, 881, 890, 898, 918, 941, 974, 983, 995, 1004, 1006, 1044, 1055, 1063, 1119, 1137, 1150, 1153, 1166, 1174, 1195, 1208, 1235, 1257, 1282, 1306, 1324, 1339, 1357, 1360, 1369, 1390, 1398, 1419, 1452, 1459, 1472, 1482, 1488, 1495, 1510, 1525, 1530, 1538, 1559, 1630, 1651, 1657, 3024, 3037, 3062, 3095, 3106, 3119, 3137, 3141, 3176, 3191, 3194, 3195, 3208, 3216, 3224, 3252
Zero-point energy: 184.9 kcal/mol
Entropy at 298.15 K (vibrations below 60 cm^-1 counted as 60): 601.4 J/(mol K)
Rotational constants (GHz): 0.327, 0.284, 0.196

38
Cc1cccc(N(C)CS(=O)(=O)c2cccc3nscc23)c1
H -3.4194 0.7715 2.3983
C 1.8868 1.0623 -1.9769
C 0.3249 -2.0532 -0.9402
O -1.4368 2.8927 1.5964
H -0.0622 -0.2097 2.4919
C 2.5373 0.8221 -0.7347
H 0.5179 -1.3862 1.0602
H 0.1469 1.8414 -2.9110
C 2.7264 0.8605 1.5664
H 2.1943 -2.5578 -0.0005
H -0.1474 -2.6117 -2.9646
C -1.7479 -1.5242 -2.0357
C -1.3965 -0.7917 0.2419
C -3.1998 0.3990 1.4014
H -3.3244 1.2278 0.7012
H -1.4203 0.5797 3.2967
C -0.4946 -2.1110 -2.0708
C -2.2034 -0.8639 -0.8973
C 0.0104 2.0157 -0.7610
C -0.1340 -1.4063 0.1984
C -0.9389 0.4129 2.3317
H -3.1768 -0.4002 -0.9136
S 4.1187 0.1436 0.9502
H -2.3880 -1.5657 -2.9065
H -0.9775 2.4535 -0.7795
N 3.7395 0.2412 -0.6270
C 1.9065 1.1958 0.4973
C 1.6902 -2.6810 -0.9577
S -0.3090 2.0658 1.9177
H 2.5611 1.0394 2.6159
O 0.5927 2.4323 2.9750
C 0.6582 1.6569 -1.9775
H 1.6243 -3.7472 -1.1740
H -3.9118 -0.3886 1.1593
H 2.3185 -2.2247 -1.7231
H 2.3779 0.7650 -2.8920
C 0.6102 1.7901 0.4454
N -1.8543 -0.1462 1.3985

**C#Cc1ccc(Oc2ccccc2)[nH]1, C12H9NO**

Harmonic vibrations (cm^-1): 23, 39, 77, 136, 144, 215, 299, 333, 393, 418, 438, 468, 507, 542, 565, 571, 574, 619, 650, 680, 686, 701, 751, 765, 795, 838, 840, 862, 910, 981, 991, 1000, 1016, 1026, 1045, 1057, 1100, 1170, 1184, 1196, 1241, 1255, 1311, 1325, 1355, 1419, 1474, 1492, 1520, 1530, 1624, 1642, 1653, 2167, 3186, 3193, 3203, 3209, 3215, 3261, 3274, 3464, 3676
Zero-point energy: 110.5 kcal/mol
Entropy at 298.15 K (vibrations below 60 cm^-1 counted as 60): 446.5 J/(mol K)
Rotational constants (GHz): 1.783, 0.352, 0.333

23
C#Cc1ccc(Oc2ccccc2)[nH]1
H -0.6480 -2.6547 -3.0433
C -3.1246 -1.4916 -1.9971
C -4.2955 -1.7845 -2.0465
C -0.6387 -1.7476 -2.4657
C 0.0212 0.0954 -1.3871
H -5.3220 -2.0488 -2.0985
H 1.6927 3.0668 0.4676
N -1.3318 -0.0065 -1.2711
C 1.8161 0.9874 3.1571
H 2.4008 3.0325 2.8506
C 1.9734 2.1470 2.4021
C 1.2652 -0.1424 2.5673
H 1.5231 -1.1468 -2.3644
H 0.4449 -1.0106 0.7723
C 1.5813 2.1782 1.0715
C 0.8675 -0.1289 1.2324
C -1.7564 -1.1387 -1.9339
H 1.1410 -1.0483 3.1434
C 0.4927 -0.9643 -2.1178
C 1.0309 1.0378 0.4986
H 2.1197 0.9663 4.1933
H -1.9238 0.6510 -0.7973
O 0.6703 1.1512 -0.8335

**CS(=O)(=O)/C=C/C=C\c1ccc(N)cc1, C11H13NO2S**

Harmonic vibrations (cm^-1): 28, 30, 51, 82, 112, 164, 191, 212, 241, 282, 302, 304, 312, 330, 385, 413, 421, 452, 486, 508, 532, 549, 594, 641, 672, 724, 758, 778, 786, 824, 834, 852, 853, 864, 961, 974, 978, 981, 988, 1031, 1033, 1089, 1102, 1149, 1168, 1200, 1207, 1228, 1271, 1313, 1317, 1339, 1351, 1360, 1372, 1442, 1461, 1462, 1468, 1556, 1616, 1633, 1654, 1669, 1677, 3060, 3146, 3164, 3169, 3170, 3176, 3178, 3185, 3186, 3190, 3202, 3574, 3679
Zero-point energy: 139.7 kcal/mol
Entropy at 298.15 K (vibrations below 60 cm^-1 counted as 60): 508.8 J/(mol K)
Rotational constants (GHz): 1.125, 0.221, 0.196

28
CS(=O)(=O)/C=C/C=C\c1ccc(N)cc1
C 1.5078 -2.2222 -0.5987
O 1.3808 4.6496 0.2677
H 1.0750 -0.2204 -1.1766
H 1.4507 -5.3152 0.4604
N 1.8739 -4.5491 -0.0348
C -1.6104 0.9778 -1.0856
H 0.0442 0.9460 0.3439
H 2.5731 -2.0414 -0.5405
C -0.6203 1.5863 -0.2226
H -0.8157 4.9774 1.9768
H 0.6347 4.6929 2.9750
C -0.4909 2.9113 -0.0661
H -1.0815 3.6470 -0.5961
S 0.7670 3.5554 0.9623
C -1.6747 -0.3335 -1.3984
C -1.2093 -2.6879 -0.8259
C 1.0102 -3.5012 -0.3380
H -0.7631 -4.7147 -0.2953
C -0.1148 4.2293 2.3370
O 1.5644 2.4656 1.4470
C -0.3634 -3.7239 -0.4682
H -2.3792 1.6324 -1.4777
C 0.6536 -1.1887 -0.9472
H -0.6235 3.4262 2.8617
H -2.2701 -2.8810 -0.9232
C -0.7281 -1.3918 -1.0457
H 2.7454 -4.2692 0.3821
H -2.5357 -0.6569 -1.9733